Enthalpies of homolysis (calculated, isolated molecules, 298.15 K, some bonds left out, ±0.6 kcal/mol)

O=NCCCc1ccccc1

bond: radicals formed, enthalpy of homolysis (kcal/mol)
- C-N: [N]=O + [CH2]CCc1ccccc1, 40.4
- C-C: [CH2]N=O + [CH2]Cc1ccccc1, 60.9
- C-H: O=N[CH]CCc1ccccc1 + [H], 69.6
- C-C: [CH2]CN=O + [CH2]c1ccccc1, 76.5
- C-H: O=NCC[CH]c1ccccc1 + [H], 88.2
- C-H: O=NC[CH]Cc1ccccc1 + [H], 98.9
- C-C: [CH2]CCN=O + [c]1ccccc1, 103.2
- C-H: O=NCCCc1[c]cccc1 + [H], 112.3
- C-H: O=NCCCc1c[c]ccc1 + [H], 112.5
- C-H: O=NCCCc1cc[c]cc1 + [H], 112.9

CP(C)c1cccc2c1CC(O)S2

- C-P: [CH3] + C[P]c1cccc2c1CC(O)S2, 69.9
- C-P: C[P]C + OC1Cc2[c]cccc2S1, 85.2
- C-H: CP(C)c1cccc2c1[CH]C(O)S2 + [H], 86.5
- C-O: CP(C)c1cccc2c1C[CH]S2 + [OH], 88.3
- C-H: CP(C)c1cccc2c1C[C](O)S2 + [H], 93.4
- C-H: [CH2]P(C)c1cccc2c1CC(O)S2 + [H], 97.0
- O-H: CP(C)c1cccc2c1CC([O])S2 + [H], 102.7
- C-H: CP(C)c1[c]ccc2c1CC(O)S2 + [H], 111.6
- C-H: CP(C)c1c[c]cc2c1CC(O)S2 + [H], 112.5
- C-H: CP(C)c1cc[c]c2c1CC(O)S2 + [H], 113.6

NC(Cc1ccccc1)C(=O)NCC=O

- C-C: N[CH]C(=O)NCC=O + [CH2]c1ccccc1, 65.7
- C-C: [CH2]NC(=O)C(N)Cc1ccccc1 + [CH]=O, 75.6
- C-H: NC(Cc1ccccc1)C(=O)N[CH]C=O + [H], 80.4
- C-C: N[CH]Cc1ccccc1 + O=[C]NCC=O, 83.2
- C-N: [NH2] + O=CCNC(=O)[CH]Cc1ccccc1, 83.2
- C-H: N[C](Cc1ccccc1)C(=O)NCC=O + [H], 84.4
- C-H: NC(Cc1ccccc1)C(=O)NC[C]=O + [H], 89.1
- C-H: NC([CH]c1ccccc1)C(=O)NCC=O + [H], 91.0
- C-N: [NH]C(=O)C(N)Cc1ccccc1 + [CH2]C=O, 91.5
- C-N: NC([C]=O)Cc1ccccc1 + [NH]CC=O, 98.4
- N-H: [NH]C(Cc1ccccc1)C(=O)NCC=O + [H], 100.0
- C-C: [CH2]C(N)C(=O)NCC=O + [c]1ccccc1, 103.9
- N-H: NC(Cc1ccccc1)C(=O)[N]CC=O + [H], 111.0
- C-H: NC(Cc1[c]cccc1)C(=O)NCC=O + [H], 111.6
- C-H: NC(Cc1c[c]ccc1)C(=O)NCC=O + [H], 112.3
- C-H: NC(Cc1cc[c]cc1)C(=O)NCC=O + [H], 113.0

CC(=O)Nc1ncccc1NS(=O)(=O)c1n[nH]cc1[N+](=O)[O-]

- N-S: CC(=O)Nc1ncccc1[NH] + O=[N+]([O-])c1c[nH]nc1[S](=O)=O, 62.5
- C-N: C[C]=O + [NH]c1ncccc1NS(=O)(=O)c1n[nH]cc1[N+](=O)[O-], 80.8
- C-S: CC(=O)Nc1ncccc1N[S](=O)=O + O=[N+]([O-])c1[c]n[nH]c1, 83.0
- N-H: CC(=O)Nc1ncccc1[N]S(=O)(=O)c1n[nH]cc1[N+](=O)[O-] + [H], 90.6
- C-C: [CH3] + O=[C]Nc1ncccc1NS(=O)(=O)c1n[nH]cc1[N+](=O)[O-], 91.2
- C-H: [CH2]C(=O)Nc1ncccc1NS(=O)(=O)c1n[nH]cc1[N+](=O)[O-] + [H], 95.5
- N-H: CC(=O)[N]c1ncccc1NS(=O)(=O)c1n[nH]cc1[N+](=O)[O-] + [H], 95.9
- C-N: CC(=O)Nc1[c]cccn1 + [NH]S(=O)(=O)c1n[nH]cc1[N+](=O)[O-], 106.6
- C-H: CC(=O)Nc1n[c]ccc1NS(=O)(=O)c1n[nH]cc1[N+](=O)[O-] + [H], 108.1
- C-N: CC([NH])=O + O=[N+]([O-])c1c[nH]nc1S(=O)(=O)Nc1[c]nccc1, 108.7
- C-H: CC(=O)Nc1ncc[c]c1NS(=O)(=O)c1n[nH]cc1[N+](=O)[O-] + [H], 112.0
- C-H: CC(=O)Nc1nc[c]cc1NS(=O)(=O)c1n[nH]cc1[N+](=O)[O-] + [H], 114.5
- C-H: CC(=O)Nc1ncccc1NS(=O)(=O)c1n[nH][c]c1[N+](=O)[O-] + [H], 118.5

COc1ccc(OC)[nH]1

- C-O: [CH3] + COc1ccc([O])[nH]1, 41.6
- N-H: COC1=CC=C(OC)[N]1 + [H], 72.2
- C-H: [CH2]Oc1ccc(OC)[nH]1 + [H], 98.1
- C-O: C[O] + COc1cc[c][nH]1, 106.6
- C-H: COc1[c]cc(OC)[nH]1 + [H], 120.1

CCC(O)(S)C(c1ncnc(C(N)=O)c1F)S(N)(=O)=O

- C-S: CCC(O)(S)[CH]c1ncnc(C(N)=O)c1F + N[S](=O)=O, 58.2
- C-S: CC[C](O)C(c1ncnc(C(N)=O)c1F)S(N)(=O)=O + [SH], 65.0
- N-S: CCC(O)(S)C(c1ncnc(C(N)=O)c1F)[S](=O)=O + [NH2], 76.8
- C-C: CC[C](O)S + NC(=O)c1ncnc([CH]S(N)(=O)=O)c1F, 77.4
- C-C: [CH2]C + NC(=O)c1ncnc(C([C](O)S)S(N)(=O)=O)c1F, 81.1
- S-H: CCC(O)([S])C(c1ncnc(C(N)=O)c1F)S(N)(=O)=O + [H], 87.7
- C-C: [CH3] + [CH2]C(O)(S)C(c1ncnc(C(N)=O)c1F)S(N)(=O)=O, 90.6
- C-O: CC[C](S)C(c1ncnc(C(N)=O)c1F)S(N)(=O)=O + [OH], 92.8
- C-C: CCC(O)(S)C(c1ncn[c]c1F)S(N)(=O)=O + N[C]=O, 94.7
- C-H: CCC(O)(S)[C](c1ncnc(C(N)=O)c1F)S(N)(=O)=O + [H], 97.1
- C-C: CCC(O)(S)[CH]S(N)(=O)=O + NC(=O)c1ncn[c]c1F, 97.2
- C-H: C[CH]C(O)(S)C(c1ncnc(C(N)=O)c1F)S(N)(=O)=O + [H], 99.3
- C-H: [CH2]CC(O)(S)C(c1ncnc(C(N)=O)c1F)S(N)(=O)=O + [H], 101.0
- C-N: CCC(O)(S)C(c1ncnc([C]=O)c1F)S(N)(=O)=O + [NH2], 103.0
- N-H: CCC(O)(S)C(c1ncnc(C(N)=O)c1F)S([NH])(=O)=O + [H], 104.9
- O-H: CCC([O])(S)C(c1ncnc(C(N)=O)c1F)S(N)(=O)=O + [H], 106.0
- C-H: CCC(O)(S)C(c1n[c]nc(C(N)=O)c1F)S(N)(=O)=O + [H], 110.6
- N-H: CCC(O)(S)C(c1ncnc(C([NH])=O)c1F)S(N)(=O)=O + [H], 116.4
- C-F: CCC(O)(S)C(c1[c]c(C(N)=O)ncn1)S(N)(=O)=O + [F], 122.6